# Conformers (computed, gas phase, atoms numbered as in the SMILES, hydrogens last, ±0.1 kcal/mol)

## C#CC/C=C/C=C/C=C\[SiH3]

conformer: shape | relative energy (kcal/mol)
1: C2-C3-C4-C5 0°; C4-C5-C6-C7 180°; C6-C7-C8-C9 179° | 0.00
2: C2-C3-C4-C5 122°; C4-C5-C6-C7 179°; C6-C7-C8-C9 178° | 0.65
3: C2-C3-C4-C5 122°; C4-C5-C6-C7 179°; C6-C7-C8-C9 -179° | 0.65
4: C2-C3-C4-C5 0°; C4-C5-C6-C7 179°; C6-C7-C8-C9 -36° | 2.80
5: C2-C3-C4-C5 0°; C4-C5-C6-C7 29°; C6-C7-C8-C9 180° | 3.06

## C#CC/C=C/C=C\C=C/[SiH3]

1: C2-C3-C4-C5 0°; C4-C5-C6-C7 180°; C6-C7-C8-C9 -179° | 0.00
2: C2-C3-C4-C5 121°; C4-C5-C6-C7 179°; C6-C7-C8-C9 -179° | 0.84
3: C2-C3-C4-C5 0°; C4-C5-C6-C7 -175°; C6-C7-C8-C9 51° | 2.47
4: C2-C3-C4-C5 0°; C4-C5-C6-C7 42°; C6-C7-C8-C9 -172° | 3.18
5: C2-C3-C4-C5 2°; C4-C5-C6-C7 43°; C6-C7-C8-C9 -174° | 3.27

## C#CC/C=C/C=C\C=C\[SiH3]

1: C2-C3-C4-C5 0°; C4-C5-C6-C7 180°; C6-C7-C8-C9 180° | 0.00
2: C2-C3-C4-C5 -122°; C4-C5-C6-C7 -179°; C6-C7-C8-C9 179° | 0.84
3: C2-C3-C4-C5 -3°; C4-C5-C6-C7 -176°; C6-C7-C8-C9 41° | 3.14
4: C2-C3-C4-C5 1°; C4-C5-C6-C7 43°; C6-C7-C8-C9 -174° | 3.26
5: C2-C3-C4-C5 121°; C4-C5-C6-C7 43°; C6-C7-C8-C9 -174° | 3.66